# Calculated bond strengths (gas phase, 298.15 K, ±0.5 kcal/mol)

## NCC(O)C(O)C1CC1

bond	radicals formed	bond dissociation enthalpy (kcal/mol)
C-H	NCC(O)C(O)C1[CH]C1 + hydrogen atom ([H])	108.8
O-H	NCC([O])C(O)C1CC1 + hydrogen atom ([H])	108.1
C-H	NCC(O)C(O)[C]1CC1 + hydrogen atom ([H])	106.5
O-H	NCC(O)C([O])C1CC1 + hydrogen atom ([H])	106.1
N-H	[NH]CC(O)C(O)C1CC1 + hydrogen atom ([H])	100.6
C-O	NC[CH]C(O)C1CC1 + hydroxyl radical ([OH])	98.6
C-O	NCC(O)[CH]C1CC1 + hydroxyl radical ([OH])	96.3
C-C	NCC(O)[CH]O + [CH]1CC1	95.7
C-H	NC[C](O)C(O)C1CC1 + hydrogen atom ([H])	94.6
C-H	N[CH]C(O)C(O)C1CC1 + hydrogen atom ([H])	93.8
C-H	NCC(O)[C](O)C1CC1 + hydrogen atom ([H])	92.9
C-N	amino radical ([NH2]) + [CH2]C(O)C(O)C1CC1	88.4
C-C	NC[CH]O + O[CH]C1CC1	83.0
C-C	[CH2]N + O[CH]C(O)C1CC1	81.7

## NC(=O)C=S

bond	radicals formed	bond dissociation enthalpy (kcal/mol)
N-H	[NH]C(=O)C=S + hydrogen atom ([H])	115.4
C-H	NC(=O)[C]=S + hydrogen atom ([H])	93.1
C-C	N[C]=O + [CH]=S	81.0
C-N	amino radical ([NH2]) + O=[C]C=S	80.5

## CC(=O)c1cscc1S

bond	radicals formed	bond dissociation enthalpy (kcal/mol)
C-H	CC(=O)c1cs[c]c1S + hydrogen atom ([H])	118.9
C-H	CC(=O)c1[c]scc1S + hydrogen atom ([H])	116.8
C-C	acetyl radical (C[C]=O) + Sc1[c]csc1	102.5
C-H	[CH2]C(=O)c1cscc1S + hydrogen atom ([H])	96.9
C-S	CC(=O)c1[c]csc1 + sulfanyl radical ([SH])	90.5
C-C	methyl radical ([CH3]) + O=[C]c1cscc1S	85.4
S-H	CC(=O)c1cscc1[S] + hydrogen atom ([H])	81.9